**Calculated proton affinities (isolated molecules, 298.15 K, machine-learned potential, ±0.5 kcal/mol)**

CCC=C=Cc1ccncc1:

ion formed,atom,proton affinity (kcal/mol)
CCC=C=Cc1cc[nH+]cc1,N,230.9

CN(C)CC=C=CCCO:

ion formed,atom,proton affinity (kcal/mol)
C[NH+](C)CC=C=CCCO,N,239.2